Bond dissociation enthalpies, calculated (isolated molecules, 298.15 K, ±0.5 kcal/mol)

**C=CC(CC(C)=O)NC=CCOC**

bond	radicals formed	bond dissociation enthalpy (kcal/mol)
C-C	[CH]=C (vinyl radical) + COCC=CN[CH]CC(C)=O	89.5
C-C	C=C[CH]NC=CCOC + [CH2]C(C)=O	60.4
C-C	[CH2]C(C=C)NC=CCOC + C[C]=O (acetyl radical)	84.5
C-C	C=CC(C[C]=O)NC=CCOC + [CH3] (methyl radical)	85.1
C-N	C=C[CH]CC(C)=O + COCC=C[NH]	58.0
C-N	C=CC([NH])CC(C)=O + [CH]=CCOC	100.8
C-C	[CH]=CNC(C=C)CC(C)=O + [CH2]OC	98.2
C-O	[CH2]C=CNC(C=C)CC(C)=O + C[O] (methoxy radical)	68.7
C-O	C=CC(CC(C)=O)NC=CC[O] + [CH3] (methyl radical)	81.5
C-H	[CH]=CC(CC(C)=O)NC=CCOC + [H] (hydrogen atom)	111.4
C-H	C=[C]C(CC(C)=O)NC=CCOC + [H] (hydrogen atom)	108.4
C-H	C=C[C](CC(C)=O)NC=CCOC + [H] (hydrogen atom)	80.0
C-H	C=CC([CH]C(C)=O)NC=CCOC + [H] (hydrogen atom)	93.3
C-H	[CH2]C(=O)CC(C=C)NC=CCOC + [H] (hydrogen atom)	96.4
N-H	C=CC(CC(C)=O)[N]C=CCOC + [H] (hydrogen atom)	85.6
C-H	C=CC(CC(C)=O)N[C]=CCOC + [H] (hydrogen atom)	107.7
C-H	C=CC(CC(C)=O)NC=[C]COC + [H] (hydrogen atom)	112.2
C-H	C=CC(CC(C)=O)NC=C[CH]OC + [H] (hydrogen atom)	79.5
C-H	[CH2]OCC=CNC(C=C)CC(C)=O + [H] (hydrogen atom)	96.1

**C=COC(C=C)c1ccc(F)cc1**

bond	radicals formed	bond dissociation enthalpy (kcal/mol)
C-O	[CH]=C (vinyl radical) + C=CC([O])c1ccc(F)cc1	101.8
C-O	C=C[O] + C=C[CH]c1ccc(F)cc1	44.0
C-C	C=CO[CH]c1ccc(F)cc1 + [CH]=C (vinyl radical)	86.8
C-C	C=C[CH]OC=C + Fc1cc[c]cc1	86.9
C-F	C=COC(C=C)c1cc[c]cc1 + [F] (fluorine atom)	126.6
C-H	[CH]=COC(C=C)c1ccc(F)cc1 + [H] (hydrogen atom)	112.5
C-H	C=[C]OC(C=C)c1ccc(F)cc1 + [H] (hydrogen atom)	109.7
C-H	C=CO[C](C=C)c1ccc(F)cc1 + [H] (hydrogen atom)	77.4
C-H	C=[C]C(OC=C)c1ccc(F)cc1 + [H] (hydrogen atom)	109.6
C-H	[CH]=CC(OC=C)c1ccc(F)cc1 + [H] (hydrogen atom)	111.6
C-H	C=COC(C=C)c1[c]cc(F)cc1 + [H] (hydrogen atom)	113.1
C-H	C=COC(C=C)c1c[c]c(F)cc1 + [H] (hydrogen atom)	115.1

**Nc1ccc(Cl)s1**

bond	radicals formed	bond dissociation enthalpy (kcal/mol)
C-N	[NH2] (amino radical) + Clc1cc[c]s1	104.7
C-Cl	Nc1cc[c]s1 + [Cl] (chlorine atom)	97.8
N-H	[NH]c1ccc(Cl)s1 + [H] (hydrogen atom)	79.8
C-H	Nc1[c]cc(Cl)s1 + [H] (hydrogen atom)	115.9
C-H	Nc1c[c]c(Cl)s1 + [H] (hydrogen atom)	116.6

**COCCC(O)C(O)[N+](=O)[O-]**

bond	radicals formed	bond dissociation enthalpy (kcal/mol)
C-O	[CH3] (methyl radical) + [O]CCC(O)C(O)[N+](=O)[O-]	85.9
C-O	C[O] (methoxy radical) + [CH2]CC(O)C(O)[N+](=O)[O-]	88.0
C-C	[CH2]OC + [CH2]C(O)C(O)[N+](=O)[O-]	89.8
C-C	[CH2]COC + O=[N+]([O-])C(O)[CH]O	89.4
C-O	COCC[CH]C(O)[N+](=O)[O-] + [OH] (hydroxyl radical)	96.2
C-C	COCC[CH]O + O=[N+]([O-])[CH]O	76.6
C-O	COCCC(O)[CH][N+](=O)[O-] + [OH] (hydroxyl radical)	98.7
C-H	[CH2]OCCC(O)C(O)[N+](=O)[O-] + [H] (hydrogen atom)	97.6
C-H	CO[CH]CC(O)C(O)[N+](=O)[O-] + [H] (hydrogen atom)	95.3
C-H	COC[CH]C(O)C(O)[N+](=O)[O-] + [H] (hydrogen atom)	100.8
C-H	COCC[C](O)C(O)[N+](=O)[O-] + [H] (hydrogen atom)	92.3
O-H	COCCC([O])C(O)[N+](=O)[O-] + [H] (hydrogen atom)	108.7
C-H	COCCC(O)[C](O)[N+](=O)[O-] + [H] (hydrogen atom)	89.9
O-H	COCCC(O)C([O])[N+](=O)[O-] + [H] (hydrogen atom)	109.3
C-N	COCCC(O)[CH]O + O=[N+][O-]	60.6

**CC(=O)Nc1nc2ccc(C(N)=O)cc2[nH]1**

bond	radicals formed	bond dissociation enthalpy (kcal/mol)
C-C	[CH3] (methyl radical) + NC(=O)c1ccc2nc(N[C]=O)[nH]c2c1	91.8
C-N	C[C]=O (acetyl radical) + [NH]c1nc2ccc(C(N)=O)cc2[nH]1	84.1
C-N	CC([NH])=O + NC(=O)c1ccc2n[c][nH]c2c1	121.6
C-C	CC(=O)Nc1nc2cc[c]cc2[nH]1 + N[C]=O	102.0
C-N	CC(=O)Nc1nc2ccc([C]=O)cc2[nH]1 + [NH2] (amino radical)	97.4
C-H	[CH2]C(=O)Nc1nc2ccc(C(N)=O)cc2[nH]1 + [H] (hydrogen atom)	97.8
N-H	CC(=O)[N]c1nc2ccc(C(N)=O)cc2[nH]1 + [H] (hydrogen atom)	97.2
C-H	CC(=O)Nc1nc2[c]cc(C(N)=O)cc2[nH]1 + [H] (hydrogen atom)	114.7
C-H	CC(=O)Nc1nc2c[c]c(C(N)=O)cc2[nH]1 + [H] (hydrogen atom)	111.0
N-H	CC(=O)Nc1nc2ccc(C([NH])=O)cc2[nH]1 + [H] (hydrogen atom)	110.0
C-H	CC(=O)Nc1nc2ccc(C(N)=O)[c]c2[nH]1 + [H] (hydrogen atom)	112.5
N-H	CC(=O)NC1=Nc2ccc(C(N)=O)cc2[N]1 + [H] (hydrogen atom)	96.9

**CC(=O)CC(C)(C)C#N**

bond	radicals formed	bond dissociation enthalpy (kcal/mol)
C-C	[CH3] (methyl radical) + CC(C)(C#N)C[C]=O	84.7
C-C	C[C]=O (acetyl radical) + [CH2]C(C)(C)C#N	83.7
C-C	[CH2]C(C)=O + C[C](C)C#N	72.3
C-C	C[C](C#N)CC(C)=O + [CH3] (methyl radical)	79.0
C-C	C[C](C)CC(C)=O + [C]#N	116.1
C-H	[CH2]C(=O)CC(C)(C)C#N + [H] (hydrogen atom)	95.6
C-H	CC(=O)[CH]C(C)(C)C#N + [H] (hydrogen atom)	93.7
C-H	[CH2]C(C)(C#N)CC(C)=O + [H] (hydrogen atom)	103.2